Conformers (computed, isolated molecules, atoms numbered as in the SMILES, hydrogens last, ±0.1 kcal/mol)

N[C@@H](CF)Cc1ccc(C(F)(F)F)cc1

conformer,shape,relative energy (kcal/mol)
1,H16-N1-C2-C3 58°; N1-C2-C3-F4 -62°; N1-C2-C5-C6 63°; C2-C5-C6-C7 81°; C8-C9-C10-F11 88°,0.00
2,H16-N1-C2-C3 -58°; N1-C2-C3-F4 179°; N1-C2-C5-C6 -62°; C2-C5-C6-C7 88°; C8-C9-C10-F11 87°,0.50
3,H16-N1-C2-C3 -61°; N1-C2-C3-F4 66°; N1-C2-C5-C6 176°; C2-C5-C6-C7 100°; C8-C9-C10-F11 30°,0.65
4,H16-N1-C2-C3 -179°; N1-C2-C3-F4 64°; N1-C2-C5-C6 59°; C2-C5-C6-C7 77°; C8-C9-C10-F11 -155°,0.77
5,H16-N1-C2-C3 52°; N1-C2-C3-F4 -64°; N1-C2-C5-C6 -72°; C2-C5-C6-C7 -107°; C8-C9-C10-F11 151°,1.61

NC/C=C\C=C/C(F)F

conformer,shape,relative energy (kcal/mol)
1,H10-N1-C2-C3 -67°; N1-C2-C3-C4 123°; C3-C4-C5-C6 180°; C5-C6-C7-F8 122°,0.00
2,H10-N1-C2-C3 54°; N1-C2-C3-C4 -113°; C3-C4-C5-C6 -179°; C5-C6-C7-F8 126°,0.10
3,H10-N1-C2-C3 -69°; N1-C2-C3-C4 133°; C3-C4-C5-C6 55°; C5-C6-C7-F8 125°,1.14
4,H10-N1-C2-C3 -69°; N1-C2-C3-C4 -112°; C3-C4-C5-C6 54°; C5-C6-C7-F8 -119°,1.15
5,H10-N1-C2-C3 176°; N1-C2-C3-C4 126°; C3-C4-C5-C6 179°; C5-C6-C7-F8 -120°,1.35

COc1cccnn1

conformer,shape,relative energy (kcal/mol)
1,C1-O2-C3-C4 180°,0.00
2,C1-O2-C3-C4 0°,5.21

CC(=O)CNC(=O)Nc1ccc(C(F)(F)F)cc1

conformer,shape,relative energy (kcal/mol)
1,C1-C2-C4-N5 -174°; C2-C4-N5-C6 -158°; C4-N5-C6-O7 -10°; N5-C6-N8-C9 178°; C6-N8-C9-C10 -177°,0.00
2,C1-C2-C4-N5 -166°; C2-C4-N5-C6 84°; C4-N5-C6-O7 14°; N5-C6-N8-C9 -179°; C6-N8-C9-C10 -7°,0.95
3,C1-C2-C4-N5 -165°; C2-C4-N5-C6 78°; C4-N5-C6-O7 14°; N5-C6-N8-C9 -179°; C6-N8-C9-C10 174°,0.97
4,C1-C2-C4-N5 -173°; C2-C4-N5-C6 -171°; C4-N5-C6-O7 -7°; N5-C6-N8-C9 -4°; C6-N8-C9-C10 -139°,1.31
5,C1-C2-C4-N5 -174°; C2-C4-N5-C6 -170°; C4-N5-C6-O7 -7°; N5-C6-N8-C9 -5°; C6-N8-C9-C10 -139°,1.31

CC(=O)Cc1ccc(-c2ccc([N+](=O)[O-])cc2)o1

conformer,shape,relative energy (kcal/mol)
1,C1-C2-C4-C5 41°; C2-C4-C5-C6 -116°; C7-C8-C9-C10 -3°; C11-C12-N13-O14 -1°,0.00
2,C1-C2-C4-C5 45°; C2-C4-C5-C6 92°; C7-C8-C9-C10 0°; C11-C12-N13-O14 0°,0.19
3,C1-C2-C4-C5 -63°; C2-C4-C5-C6 -93°; C7-C8-C9-C10 179°; C11-C12-N13-O14 0°,0.32

CN[C@@H]1O[C@@](Br)(C#N)S[C@@H](Cl)[C@H]1O/C=N/O

conformer,shape,relative energy (kcal/mol)
1,C1-N2-C3-O4 60°; C10-C12-O13-C14 -75°; C12-O13-C14-N15 0°; C14-N15-O16-H25 180°; N2 on C3 equatorial; Br6 on C5 equatorial; C7 on C5 axial; Cl11 on C10 axial; O13 on C12 equatorial,0.00
2,C1-N2-C3-O4 -75°; C10-C12-O13-C14 -73°; C12-O13-C14-N15 0°; C14-N15-O16-H25 179°; N2 on C3 equatorial; Br6 on C5 equatorial; C7 on C5 axial; Cl11 on C10 axial; O13 on C12 equatorial,0.72
3,C1-N2-C3-O4 -67°; C10-C12-O13-C14 -108°; C12-O13-C14-N15 1°; C14-N15-O16-H25 -177°,3.07
4,C1-N2-C3-O4 -133°; C10-C12-O13-C14 -138°; C12-O13-C14-N15 -7°; C14-N15-O16-H25 -178°; N2 on C3 equatorial; Br6 on C5 equatorial; C7 on C5 axial; Cl11 on C10 axial; O13 on C12 equatorial,3.20
5,C1-N2-C3-O4 -63°; C10-C12-O13-C14 -156°; C12-O13-C14-N15 -3°; C14-N15-O16-H25 179°; N2 on C3 axial; Br6 on C5 axial; C7 on C5 equatorial; Cl11 on C10 equatorial; O13 on C12 axial,3.97